Bonds broken and formed, computed (isolated molecules, 298.15 K, bond dissociation enthalpies in kJ/mol, machine-learned potential, ±2 kJ/mol)

OCCOc1cccc(S)c1 + [H][H] (hydrogen) -> O (water) + CCOc1cccc(S)c1: ΔH -90.0 kJ/mol
  broken: O-C in OCCOc1cccc(S)c1 401.5, H-H in [H][H] (hydrogen) 435.4
  formed: O-H in O (water) 496.4, C-H in CCOc1cccc(S)c1 430.5

OCOc1cccc(C2CC2)c1 + BrBr (bromine) -> OCOc1cccc(Br)c1 + BrC1CC1 (bromocyclopropane): ΔH -3.5 kJ/mol
  broken: C-C in OCOc1cccc(C2CC2)c1 470.9, Br-Br in BrBr (bromine) 192.5
  formed: C-Br in OCOc1cccc(Br)c1 342.6, C-Br in BrC1CC1 (bromocyclopropane) 324.3

OCOc1cccc(F)c1 + [H][H] (hydrogen) -> Oc1cccc(F)c1 + CO (methanol): ΔH -40.7 kJ/mol
  broken: O-C in OCOc1cccc(F)c1 294.8, H-H in [H][H] (hydrogen) 435.4
  formed: O-H in Oc1cccc(F)c1 369.3, C-H in CO (methanol) 401.6

OCc1cccc(OCS)c1 + C (methane) -> CC(O)c1cccc(OCS)c1 + [H][H] (hydrogen): ΔH 33.5 kJ/mol
  broken: C-H in OCc1cccc(OCS)c1 351.7, C-H in C (methane) 438.0
  formed: C-C in CC(O)c1cccc(OCS)c1 320.8, H-H in [H][H] (hydrogen) 435.4